**Vibrations (computed, gas phase, harmonic)**

CS(=O)(=O)[C@@H]1C[C@@H](C(N)=O)OC1=O, C6H9NO5S:

Vibrational wavenumbers, cm⁻¹: 35, 51, 64, 105, 137, 175, 181, 217, 265, 280, 314, 349, 353, 416, 481, 491, 497, 555, 616, 628, 671, 699, 742, 778, 800, 861, 934, 973, 985, 1008, 1013, 1055, 1092, 1118, 1177, 1186, 1219, 1243, 1267, 1315, 1356, 1359, 1364, 1383, 1427, 1457, 1463, 1501, 1620, 1775, 1840, 3065, 3088, 3105, 3128, 3153, 3170, 3186, 3605, 3745
Zero-point energy: 431 kJ/mol
Entropy at 298.15 K (vibrations below 60 cm^-1 counted as 60): 473.6 J/(mol K)
Rotational constants (GHz): 1.433, 0.484, 0.404

CS(=O)(=O)[C@@H]1C[C@H](C(N)=O)OC1=O, C6H9NO5S:

Vibrational wavenumbers, cm⁻¹: 50, 53, 72, 96, 157, 174, 192, 252, 280, 283, 321, 354, 425, 443, 481, 494, 508, 541, 562, 621, 682, 710, 760, 784, 793, 838, 914, 974, 985, 1002, 1020, 1066, 1103, 1124, 1166, 1180, 1208, 1236, 1266, 1322, 1344, 1358, 1372, 1382, 1422, 1457, 1465, 1510, 1626, 1782, 1838, 3064, 3094, 3107, 3124, 3149, 3169, 3186, 3599, 3730
Zero-point energy: 432 kJ/mol
Entropy at 298.15 K (vibrations below 60 cm^-1 counted as 60): 467.5 J/(mol K)
Rotational constants (GHz): 1.101, 0.647, 0.533

CC(=O)Oc1ccc2cc(C=O)oc2c1, C11H8O4:

Vibrational wavenumbers, cm⁻¹: 25, 52, 66, 84, 109, 152, 172, 217, 280, 291, 332, 369, 424, 444, 470, 549, 594, 605, 616, 633, 694, 748, 755, 784, 819, 846, 859, 870, 921, 963, 970, 991, 1006, 1028, 1071, 1138, 1152, 1163, 1220, 1245, 1270, 1293, 1330, 1380, 1409, 1426, 1463, 1480, 1487, 1525, 1606, 1637, 1668, 1747, 1827, 2974, 3068, 3144, 3184, 3203, 3221, 3228, 3268
Zero-point energy: 440 kJ/mol
Entropy at 298.15 K (vibrations below 60 cm^-1 counted as 60): 477.3 J/(mol K)
Rotational constants (GHz): 2.297, 0.261, 0.245

Nc1ccc(C(=S)COC(F)(F)F)cc1, C9H8F3NOS:

Vibrational wavenumbers, cm⁻¹: 27, 33, 57, 72, 116, 145, 183, 205, 282, 296, 353, 370, 407, 416, 441, 448, 469, 501, 521, 568, 624, 639, 648, 658, 724, 746, 824, 844, 848, 889, 952, 969, 990, 1026, 1071, 1074, 1084, 1152, 1182, 1193, 1208, 1258, 1268, 1313, 1331, 1335, 1356, 1368, 1420, 1478, 1515, 1555, 1617, 1648, 1670, 3049, 3149, 3178, 3181, 3204, 3216, 3589, 3701
Zero-point energy: 429 kJ/mol
Entropy at 298.15 K (vibrations below 60 cm^-1 counted as 60): 493.6 J/(mol K)
Rotational constants (GHz): 0.741, 0.322, 0.239

C=CC/N=C\C=C/N(C)C, C8H14N2:

Vibrational wavenumbers, cm⁻¹: 34, 52, 74, 124, 138, 152, 201, 244, 275, 307, 323, 395, 439, 496, 549, 588, 651, 757, 781, 832, 892, 936, 954, 980, 989, 1013, 1032, 1068, 1094, 1117, 1131, 1150, 1170, 1256, 1274, 1310, 1321, 1369, 1399, 1426, 1446, 1454, 1468, 1490, 1492, 1503, 1510, 1518, 1539, 1648, 1674, 1692, 2986, 3000, 3003, 3053, 3082, 3089, 3133, 3135, 3144, 3148, 3157, 3158, 3199, 3246
Zero-point energy: 552 kJ/mol
Entropy at 298.15 K (vibrations below 60 cm^-1 counted as 60): 445.5 J/(mol K)
Rotational constants (GHz): 3.213, 0.557, 0.517

O=[N+]([O-])CCC[C@@H]1CO1, C5H9NO3:

Vibrational wavenumbers, cm⁻¹: 37, 50, 67, 147, 172, 270, 358, 416, 482, 532, 635, 711, 767, 827, 859, 897, 922, 963, 1002, 1038, 1095, 1127, 1142, 1167, 1189, 1214, 1240, 1293, 1308, 1354, 1383, 1386, 1419, 1464, 1484, 1492, 1494, 1536, 1609, 3044, 3064, 3095, 3108, 3113, 3118, 3140, 3181, 3209
Zero-point energy: 387 kJ/mol
Entropy at 298.15 K (vibrations below 60 cm^-1 counted as 60): 398.6 J/(mol K)
Rotational constants (GHz): 3.662, 0.891, 0.828